# Computed electron affinities of radicals (isolated molecules, 298.15 K, ±3 kJ/mol)

radical: anion | electron affinity (kJ/mol)
CCc1cccc(C(=O)O[CH]C(C)=O)c1: CCc1cccc(C(=O)O[CH-]C(C)=O)c1 | 196.5
[CH2]C(=O)COC(=O)c1cccc(CC)c1: [CH2-]C(=O)COC(=O)c1cccc(CC)c1 | 212.0